Tautomeric equilibria (computed, gas phase, 298.15 K, ±0.013 to 0.03 eV)

| tautomer A | tautomer B | ΔH (A to B) (eV) | ΔG (A to B) (eV) |
| --- | --- | --- | --- |
| COC(O)=C1CC1C=CCF | COC(=O)C1CC1C=CCF | -1.604 | -1.576 |
| O=C(NCCc1ccccc1)OC=CO | O=CCOC(=O)NCCc1ccccc1 | -0.301 | -0.290 |
| O=CCOC(O)=NCCc1ccccc1 | O=CCOC(=O)NCCc1ccccc1 | -0.852 | -0.865 |
| OC=COC(O)=NCCc1ccccc1 | O=CCOC(=O)NCCc1ccccc1 | -1.095 | -1.133 |
| C=CC=C(O)C1=CC=CC(=S)C1 | C=CCC(=O)c1cccc(S)c1 | -1.195 | -1.200 |
| C=CC=C(O)c1cccc(S)c1 | C=CCC(=O)c1cccc(S)c1 | -0.248 | -0.257 |
| CC=CC(=O)c1cccc(S)c1 | C=CCC(=O)c1cccc(S)c1 | 0.162 | 0.167 |
| CC=CC(=O)C1=CC=CC(=S)C1 | C=CCC(=O)c1cccc(S)c1 | -0.867 | -0.861 |
| COC(O)=CCCC=O | COC(=O)CCCC=O | -1.013 | -1.063 |
| COC(=O)CCC=CO | COC(=O)CCCC=O | -0.229 | -0.266 |
| COC(O)=CCC=CO | COC(=O)CCCC=O | -1.417 | -1.446 |
| CSCOC(O)=NCS(C)(=O)=O | CSCOC(=O)NCS(C)(=O)=O | -0.732 | -0.757 |
| C=C(O)c1nc(Cl)n[nH]1 | CC(=O)c1nc(Cl)n[nH]1 | -0.467 | -0.496 |
| C=C(O)C1N=NC(Cl)=N1 | CC(=O)c1nc(Cl)n[nH]1 | -1.874 | -1.889 |
| C=C(O)c1nnc(Cl)[nH]1 | CC(=O)c1nc(Cl)n[nH]1 | -0.718 | -0.746 |
| CC(=O)c1n[nH]c(Cl)n1 | CC(=O)c1nc(Cl)n[nH]1 | -0.195 | -0.196 |
| CSC=C(C)O | C=C(O)CSC | 0.190 | 0.207 |
| CSCC(C)=O | C=C(O)CSC | 0.448 | 0.485 |
| O=CC(O)C(O)OCc1ccccc1 | O=C(OCc1ccccc1)C(O)CO | -0.732 | -0.723 |
| O=C(CO)C(O)OCc1ccccc1 | O=C(OCc1ccccc1)C(O)CO | -0.637 | -0.611 |
| OC=C(O)C(O)OCc1ccccc1 | O=C(OCc1ccccc1)C(O)CO | -0.978 | -0.964 |
| OCC(O)=C(O)OCc1ccccc1 | O=C(OCc1ccccc1)C(O)CO | -1.199 | -1.180 |
| C=C(O)Nc1cnccc1[N+](=O)[O-] | CC(=O)Nc1cnccc1[N+](=O)[O-] | -1.019 | -1.048 |
| CC(O)=Nc1cnccc1[N+](=O)[O-] | CC(=O)Nc1cnccc1[N+](=O)[O-] | -0.474 | -0.479 |
| C=C(O)N=C1C=NC=CC1[N+](=O)[O-] | CC(=O)Nc1cnccc1[N+](=O)[O-] | -2.209 | -2.233 |
| C=C(S)c1ccc(C#N)cc1 | CC(=S)c1ccc(C#N)cc1 | -0.119 | -0.109 |
| CC(=O)N=C1NC2=CCCCCC2C(Cl)C1=N | CC(=O)Nc1nc2c(c(Cl)c1N)CCCCC2 | -1.273 | -1.277 |
| C=C(O)NC1=C(N)C(Cl)=C2CCCCC=C2N1 | CC(=O)Nc1nc2c(c(Cl)c1N)CCCCC2 | -2.394 | -2.379 |
| C=C(O)N=C1NC2=CCCCCC2C(Cl)=C1N | CC(=O)Nc1nc2c(c(Cl)c1N)CCCCC2 | -1.911 | -1.919 |
| CC(=O)NC1NC2=CCCCCC2=C(Cl)C1=N | CC(=O)Nc1nc2c(c(Cl)c1N)CCCCC2 | -1.371 | -1.353 |